# Reaction thermochemistry, calculated (isolated molecules, 298.15 K, ±2 kJ/mol)

| reaction | type | reaction enthalpy (kJ/mol) | Gibbs energy of reaction (kJ/mol) |
| --- | --- | --- | --- |
| NC([SiH3])C(=O)O + ClCl (chlorine) ⇌ NC([SiH3])(Cl)C(=O)O + Cl (hydrogen chloride) | chlorination of a saturated carbon | -126.4 | -121.7 |
| NC([SiH3])C(=O)O + C (methane) ⇌ CC(N)[SiH3] + O=CO (formic acid) | exchange of groups with methane | 46.8 | 40.0 |
| NC([SiH3])C(=O)O + C (methane) ⇌ CC(=O)O (acetic acid) + NC[SiH3] | exchange of groups with methane | 21.6 | 11.6 |
| NC([SiH3])C(=O)O + CN (methylamine) ⇌ CNC(=O)C(N)[SiH3] + O (water) | condensation of the acid with methylamine | -33.6 | -30.9 |
| CN=C(CO)C(F)(F)F + ClCl (chlorine) ⇌ OCC(=NCCl)C(F)(F)F + Cl (hydrogen chloride) | chlorination of a saturated carbon | -108.7 | -106.3 |
| CN=C(CO)C(F)(F)F ⇌ CN=C(C=O)C(F)(F)F + [H][H] (hydrogen) | loss of hydrogen from the alcohol | 101.6 | 64.6 |
| CN=C(CO)C(F)(F)F + ClCl (chlorine) ⇌ CN=C(C(O)Cl)C(F)(F)F + Cl (hydrogen chloride) | chlorination of a saturated carbon | -129.1 | -126.1 |
| CN=C(CO)C(F)(F)F + C (methane) ⇌ CC(F)(F)F + CN=CCO | exchange of groups with methane | -23.1 | -29.0 |